Reaction enthalpies from bond strengths, computed (gas phase, 298.15 K, bond dissociation enthalpies in kJ/mol, machine-learned potential, ±2 kJ/mol)

CC(C)(C)CO[N+](=O)[O-] + chlorine, ClCl → CC(C)(C)Cl + O=[N+]([O-])OCCl
Broken: C-C in CC(C)(C)CO[N+](=O)[O-] 369.6, Cl-Cl in chlorine, ClCl 242.0
Formed: C-Cl in CC(C)(C)Cl 357.3, C-Cl in O=[N+]([O-])OCCl 343.5
ΔH = 611.6 - 700.8 = -89.2 kJ/mol

CP(C)CO[N+](=O)[O-] + water, O → CP(C)COO + O=[NH+][O-]
Broken: O-N in CP(C)CO[N+](=O)[O-] 143.0, O-H in water, O 496.4
Formed: O-O in CP(C)COO 153.0, N-H in O=[NH+][O-] 294.5
ΔH = 639.4 - 447.5 = 191.9 kJ/mol